Torsional profiles (computed, gas phase, the rest relaxed at each angle, atoms numbered as in the SMILES, hydrogens last, machine-learned potential, ±0.004 eV)

C#CC[C@@H](N)C#N

C2-C3-C4-N5 angle (degrees): torsional energy (eV)
-120: 0.233
-60: 0.000
0: 0.254
60: 0.070
120: 0.190
180: 0.036

C[S@@](=O)CCC#N

S2-C4-C5-C6 angle (degrees): torsional energy (eV)
-120: 0.129
-60: 0.214
0: 0.341
60: 0.070
120: 0.064
180: 0.029

CC(=O)/N=C/N

C1-C2-N4-C5 angle (degrees): torsional energy (eV)
-120: 0.101
-60: 0.214
0: 0.234
60: 0.214
120: 0.101
180: 0.000

CC(C)/C=C/C=N

C1-C2-C4-C5 angle (degrees): torsional energy (eV)
-120: 0.000
-60: 0.087
0: 0.008
60: 0.087
120: 0.000
180: 0.089

O=CC(=O)CF

O1-C2-C3-O4 angle (degrees): torsional energy (eV)
-120: 0.134
-60: 0.292
0: 0.252
60: 0.292
120: 0.134
180: 0.000